## Computed conformers (gas phase, atoms numbered as in the SMILES, hydrogens last, ±0.004 eV)

### CC(C)[C@@]12CCCC[C@@]1(F)C[C@@H](Cl)[C@@H]2S

conformer,shape,relative energy (eV)
1,C1-C2-C4-C5 -174°; C12-C14-S15-H35 -62°; C2 on C4 axial; C14 on C4 equatorial; F10 on C9 axial; C11 on C9 equatorial,0.000
2,C1-C2-C4-C5 -172°; C12-C14-S15-H35 66°; C2 on C4 axial; C14 on C4 equatorial; F10 on C9 axial; C11 on C9 equatorial,0.007
3,C1-C2-C4-C5 -84°; C12-C14-S15-H35 -63°; C2 on C4 axial; C14 on C4 equatorial; F10 on C9 axial; C11 on C9 equatorial,0.052
4,C1-C2-C4-C5 45°; C12-C14-S15-H35 86°; C2 on C4 axial; C14 on C4 equatorial; F10 on C9 axial; C11 on C9 equatorial,0.103

### CC(C)[C@@]12CCCC[C@@]1(F)C[C@H](Cl)[C@@H]2S

conformer,shape,relative energy (eV)
1,C1-C2-C4-C5 52°; C12-C14-S15-H35 -60°; C2 on C4 axial; C14 on C4 equatorial; F10 on C9 axial; C11 on C9 equatorial,0.000
2,C1-C2-C4-C5 -84°; C12-C14-S15-H35 -59°; C2 on C4 axial; C14 on C4 equatorial; F10 on C9 axial; C11 on C9 equatorial,0.054
3,C1-C2-C4-C5 -84°; C12-C14-S15-H35 163°; C2 on C4 axial; C14 on C4 equatorial; F10 on C9 axial; C11 on C9 equatorial,0.135

### CC(C)[C@@]12CCCC[C@@]1(F)C[C@H](Cl)[C@H]2S

conformer,shape,relative energy (eV)
1,C1-C2-C4-C5 170°; C12-C14-S15-H35 -68°; C2 on C4 axial; C14 on C4 equatorial; F10 on C9 axial; C11 on C9 equatorial,0.000
2,C1-C2-C4-C5 -92°; C12-C14-S15-H35 -67°; C2 on C4 axial; C14 on C4 equatorial; F10 on C9 axial; C11 on C9 equatorial,0.043
3,C1-C2-C4-C5 -92°; C12-C14-S15-H35 59°; C2 on C4 axial; C14 on C4 equatorial; F10 on C9 axial; C11 on C9 equatorial,0.085
4,C1-C2-C4-C5 -37°; C12-C14-S15-H35 -73°; C2 on C4 axial; C14 on C4 equatorial; F10 on C9 axial; C11 on C9 equatorial,0.190
5,C1-C2-C4-C5 -169°; C12-C14-S15-H35 56°; C2 on C4 axial; C14 on C4 equatorial; F10 on C9 axial; C11 on C9 equatorial,0.220

### CC(C)[C@@]12CCCC[C@]1(O/C=N\O)CCCN2

conformer,shape,relative energy (eV)
1,C1-C2-C4-C5 37°; C8-C9-O10-C11 -60°; C9-O10-C11-N12 176°; C11-N12-O13-H34 -180°; C2 on C4 axial; N17 on C4 equatorial; O10 on C9 equatorial; C14 on C9 axial; C2 on C4 equatorial; C5 on C4 axial; C8 on C9 equatorial; O10 on C9 axial,0.000
2,C1-C2-C4-C5 76°; C8-C9-O10-C11 -54°; C9-O10-C11-N12 179°; C11-N12-O13-H34 180°,0.203
3,C1-C2-C4-C5 153°; C8-C9-O10-C11 -65°; C9-O10-C11-N12 -177°; C11-N12-O13-H34 -180°,0.236
4,C1-C2-C4-C5 52°; C8-C9-O10-C11 -63°; C9-O10-C11-N12 178°; C11-N12-O13-H34 -180°,0.245
5,C1-C2-C4-C5 56°; C8-C9-O10-C11 -65°; C9-O10-C11-N12 176°; C11-N12-O13-H34 0°,0.248

### CC(C)[C@@]12CCCC[C@@H]1CC[C@@H](CCO)C2

conformer,shape,relative energy (eV)
1,C1-C2-C4-C5 -166°; C11-C12-C13-C14 -172°; C12-C13-C14-O15 -76°; C13-C14-O15-H42 -62°; C2 on C4 axial; C16 on C4 equatorial; C10 on C9 axial; C2 on C4 equatorial; C5 on C4 axial; C8 on C9 equatorial; C13 on C12 equatorial,0.000
2,C1-C2-C4-C5 -166°; C11-C12-C13-C14 -68°; C12-C13-C14-O15 75°; C13-C14-O15-H42 174°; C2 on C4 axial; C16 on C4 equatorial; C10 on C9 axial; C2 on C4 equatorial; C5 on C4 axial; C8 on C9 equatorial; C13 on C12 equatorial,0.001
3,C1-C2-C4-C5 -34°; C11-C12-C13-C14 -66°; C12-C13-C14-O15 -175°; C13-C14-O15-H42 -178°; C2 on C4 axial; C16 on C4 equatorial; C10 on C9 axial; C2 on C4 equatorial; C5 on C4 axial; C8 on C9 equatorial; C13 on C12 equatorial,0.161
4,C1-C2-C4-C5 41°; C11-C12-C13-C14 -177°; C12-C13-C14-O15 58°; C13-C14-O15-H42 179°; C2 on C4 axial; C16 on C4 equatorial; C10 on C9 axial; C2 on C4 equatorial; C5 on C4 axial; C8 on C9 equatorial; C13 on C12 equatorial,0.161
5,C1-C2-C4-C5 41°; C11-C12-C13-C14 -65°; C12-C13-C14-O15 -174°; C13-C14-O15-H42 -61°; C2 on C4 axial; C16 on C4 equatorial; C10 on C9 axial; C2 on C4 equatorial; C5 on C4 axial; C8 on C9 equatorial; C13 on C12 equatorial,0.187

### CC(C)[C@@]12CCCC[C@@H]1CC[C@H](CCO)C2

conformer,shape,relative energy (eV)
1,C1-C2-C4-C5 -73°; C11-C12-C13-C14 62°; C12-C13-C14-O15 57°; C13-C14-O15-H42 63°; C2 on C4 equatorial; C16 on C4 axial; C10 on C9 equatorial; C2 on C4 axial; C5 on C4 equatorial; C8 on C9 axial; C13 on C12 equatorial,0.000
2,C1-C2-C4-C5 -73°; C11-C12-C13-C14 61°; C12-C13-C14-O15 171°; C13-C14-O15-H42 176°; C2 on C4 equatorial; C16 on C4 axial; C10 on C9 equatorial; C2 on C4 axial; C5 on C4 equatorial; C8 on C9 axial; C13 on C12 equatorial,0.017
3,C1-C2-C4-C5 -74°; C11-C12-C13-C14 64°; C12-C13-C14-O15 173°; C13-C14-O15-H42 62°; C2 on C4 equatorial; C16 on C4 axial; C10 on C9 equatorial; C2 on C4 axial; C5 on C4 equatorial; C8 on C9 axial; C13 on C12 equatorial,0.020
4,C1-C2-C4-C5 171°; C11-C12-C13-C14 57°; C12-C13-C14-O15 60°; C13-C14-O15-H42 179°,0.178
5,C1-C2-C4-C5 171°; C11-C12-C13-C14 58°; C12-C13-C14-O15 57°; C13-C14-O15-H42 62°,0.182